## Enthalpies of isomers, computed (gas phase, 298.15 K)

### C7H10O6S (±0.2 kcal/mol)

isomer,relative enthalpy (kcal/mol)
CC(=O)OC(=O)/C=C/[C@@H](O)S(C)(=O)=O,0.0
CC(=O)OC(=O)/C=C\[C@@H](O)S(C)(=O)=O,1.0

### C8H12O5 (±0.2 kcal/mol)

isomer,relative enthalpy (kcal/mol)
COC(=O)COC(=O)/C=C/CCO,0.0
COC(=O)COC(=O)/C=C\CCO,0.5

### C8H12N4O2S (±0.7 kcal/mol)

isomer,relative enthalpy (kcal/mol)
NS(=O)(=O)[C@@H]1CCCNc2ncncc21,0.0
O=S(=O)(N[C@@H]1CNCN1)c1cccnc1,24.7
O=S(=O)(Nc1ccnnn1)C1CCCC1,46.2
OCC/C(=N\O)[C@@H]1Cc2nnsc2CN1,60.7

### C11H18O2 (±0.6 kcal/mol)

isomer,relative enthalpy (kcal/mol)
CC(=O)O[C@H]1CC[C@H](C2CC2)CC1,0.0
CC(=O)O[C@@H]1CC[C@@H](C2CCC2)C1,4.2
C=CC/C=C/C(=O)OCC(C)(C)C,12.4
C#CC[C@@H](CC(C)(C)C)OC(C)=O,22.9
C=C[C@@H](OC/C=C/C(C)C)[C@H]1CO1,64.1

### C8H8BrNO2 (±0.2 kcal/mol)

isomer,relative enthalpy (kcal/mol)
O/N=C(\Br)COc1ccccc1,0.0
O/N=C(/Br)COc1ccccc1,2.8

### C11H14BrN5O4S2 (±0.3 kcal/mol)

isomer,relative enthalpy (kcal/mol)
CC(=O)CC(=O)N[C@@]1(S)C[C@@](Br)(C(=O)Nc2ncno2)[C@H](N)S1,0.0
CC(=O)CC(=O)N[C@@]1(S)C[C@](Br)(C(=O)Nc2ncno2)[C@@H](N)S1,0.1
CC(=O)CC(=O)N[C@@]1(S)C[C@](Br)(C(=O)Nc2ncno2)[C@H](N)S1,1.8
CC(=O)CC(=O)N[C@@]1(S)C[C@@](Br)(C(=O)Nc2ncno2)[C@@H](N)S1,2.0

### C5H7NO2 (±0.18 kcal/mol)

isomer,relative enthalpy (kcal/mol)
C#CC/C(CO)=N\O,0.0
C#CC/C(CO)=N/O,0.5

### C6H8N2O (±0.19 kcal/mol)

isomer,relative enthalpy (kcal/mol)
C#CC/N=C/CC(N)=O,0.0
C#CC/N=C\CC(N)=O,3.4